Heats of reaction (computed, gas phase, 298.15 K, ±4 kJ/mol)

reaction: reaction enthalpy (kJ/mol)
NCc1nc2c([N+](=O)[O-])cc(C(F)(F)F)cc2[nH]1 + O → NCc1nc2ccc(C(F)(F)F)cc2[nH]1 + O[N+](=O)[O-]: 103
NCc1nc2cc([N+](=O)[O-])c(C(F)(F)F)cc2[nH]1 + O → NCc1nc2ccc(C(F)(F)F)cc2[nH]1 + O[N+](=O)[O-]: 95